Isomers of C8H8FN, calculated (isolated molecules, 298.15 K, ±0.009 eV):

isomer	enthalpy above the lowest of these (eV)
F/C=C/Cc1ccncc1	0.018
F/C=C\Cc1ccncc1	0.000